# Computed tautomeric equilibria (isolated molecules, 298.15 K, ±2 kJ/mol)

tautomer A              tautomer B              ΔH (A to B) (kJ/mol)  ΔG (A to B) (kJ/mol)
CSC1CC=C(O)C(=C(C)O)C1  CSC1CCC(=O)C(C(C)=O)C1  -60.1                 -59.5
CSC1CC=C(O)C(C(C)=O)C1  CSC1CCC(=O)C(C(C)=O)C1  -37.0                 -37.6
C=C(O)C1CC(SC)CC=C1O    CSC1CCC(=O)C(C(C)=O)C1  -89.0                 -90.6
CSC1CCC(=O)C(=C(C)O)C1  CSC1CCC(=O)C(C(C)=O)C1  7.1                   4.0